**Conformers (calculated, isolated molecules, atoms numbered as in the SMILES, hydrogens last, machine-learned potential, ±0.4 kJ/mol)**

COC(=O)c1ccc2cccc(C(C)=O)c2c1

| conformer | shape | energy above the lowest (kJ/mol) |
| --- | --- | --- |
| 1 | C1-O2-C3-O4 0°; O2-C3-C5-C6 -179°; C11-C12-C13-C14 -23° | 0.0 |
| 2 | C1-O2-C3-O4 0°; O2-C3-C5-C6 2°; C11-C12-C13-C14 25° | 3.2 |
| 3 | C1-O2-C3-O4 0°; O2-C3-C5-C6 1°; C11-C12-C13-C14 137° | 6.2 |
| 4 | C1-O2-C3-O4 0°; O2-C3-C5-C6 -180°; C11-C12-C13-C14 136° | 6.2 |

CCOC(=O)[C@@H](O)C(C)(C)C

| conformer | shape | energy above the lowest (kJ/mol) |
| --- | --- | --- |
| 1 | C1-C2-O3-C4 -80°; C2-O3-C4-O5 -2°; O3-C4-C6-O7 162°; C4-C6-O7-H18 14°; C4-C6-C8-C9 -175°; hydrogen bond O7-H···O5 2.02 Å | 0.0 |
| 2 | C1-C2-O3-C4 -178°; C2-O3-C4-O5 -1°; O3-C4-C6-O7 164°; C4-C6-O7-H18 13°; C4-C6-C8-C9 67°; hydrogen bond O7-H···O5 2.02 Å | 0.1 |
| 3 | C1-C2-O3-C4 83°; C2-O3-C4-O5 0°; O3-C4-C6-O7 158°; C4-C6-O7-H18 19°; C4-C6-C8-C9 62°; hydrogen bond O7-H···O5 2.06 Å | 0.9 |
| 4 | C1-C2-O3-C4 180°; C2-O3-C4-O5 0°; O3-C4-C6-O7 -28°; C4-C6-O7-H18 32°; C4-C6-C8-C9 178° | 7.9 |

FC(F)[C@@H]1CC[C@@H]2CCCS[C@@H]21

| conformer | shape | energy above the lowest (kJ/mol) |
| --- | --- | --- |
| 1 | F1-C2-C4-C5 -61°; C6 on C7 axial; C4 on C12 equatorial | 0.0 |
| 2 | F1-C2-C4-C5 48°; C6 on C7 axial; C4 on C12 equatorial | 9.0 |
| 3 | F1-C2-C4-C5 -179° | 16.0 |
| 4 | F1-C2-C4-C5 -65° | 19.9 |
| 5 | F1-C2-C4-C5 -166° | 23.2 |